Geometry (computed, isolated molecules, Å, at the energy minimum)

22
C8H9F3OS
S -3.039 1.704 1.670
H -0.226 -0.402 -1.546
H -2.399 -1.224 -0.307
H 2.243 -0.425 1.293
F 3.329 -1.422 -2.550
H 0.786 0.950 -0.986
C 0.209 -0.419 0.577
C 1.297 0.057 1.529
H 1.036 -0.174 2.560
F 1.411 -0.895 -3.382
C 0.574 -0.113 -0.866
C -1.142 0.185 0.857
H -4.483 0.199 0.408
H 1.440 1.135 1.444
F 2.668 0.629 -2.544
C -2.354 -0.340 0.312
O 1.755 -0.876 -1.182
C -3.455 0.382 0.670
C 2.275 -0.642 -2.389
H 0.116 -1.506 0.660
H -0.663 1.898 2.155
C -1.378 1.299 1.616

Structure: C[C@H](COC(F)(F)F)c1ccsc1

21
C7H8F3NOS
N -2.418 -2.697 -0.921
C -3.231 -1.699 -0.740
H 1.056 -1.179 0.376
H -4.283 -1.730 -0.975
C 0.632 0.727 -0.448
C 0.262 -0.433 0.462
C 2.374 2.276 -0.675
F 1.577 3.341 -0.520
H -0.095 1.536 -0.359
C 0.145 0.009 1.918
O 1.922 1.199 -0.024
H -0.353 -3.066 -0.611
H -0.096 -0.841 2.552
H -0.647 0.751 2.030
F 3.568 2.580 -0.202
H 1.078 0.451 2.260
F 2.483 2.072 -1.993
C -1.151 -2.345 -0.527
C -0.992 -1.080 -0.040
H 0.689 0.404 -1.486
S -2.518 -0.278 -0.078

Structure: C[C@H](COC(F)(F)F)c1cncs1

20
C6H7F3N2OS
H -0.180 1.420 0.354
H 1.661 -0.984 0.064
F -0.860 2.448 -1.769
H 1.917 0.166 2.282
H 1.126 -1.402 2.460
F 1.235 2.889 -1.883
H 0.165 0.078 2.518
O 0.601 0.798 -1.464
C 0.325 1.932 -2.112
C 0.817 -0.478 0.531
H 1.597 1.503 0.207
H -3.615 -1.466 0.264
N -0.337 -2.452 -0.359
S -1.872 -3.016 -0.549
C -0.414 -1.266 0.203
C 0.708 0.923 -0.035
N -1.648 -0.752 0.510
C 1.019 -0.403 2.043
F 0.306 1.680 -3.408
C -2.554 -1.619 0.143

Structure: C[C@H](COC(F)(F)F)c1ncsn1